## Tautomers, calculated (isolated molecules, 298.15 K, ±0.4 kcal/mol)

tautomer A    tautomer B    ΔH (A to B) (kcal/mol)  ΔG (A to B) (kcal/mol)
CN(C=CO)CCCO  CN(CC=O)CCCO  -4.0                    -5.2